# Bond dissociation enthalpy by substituent (calculated, isolated molecules, 298.15 K, from a machine-learned potential, ±0.02 eV)

substituent	molecule	product	bond dissociation enthalpy (eV)
formyl	O=Cc1cccc(S(=O)(=O)NCC(F)(F)F)c1	[NH]S(=O)(=O)c1cccc(C=O)c1 + [CH2]C(F)(F)F	3.995
cyano	N#Cc1cccc(S(=O)(=O)NCC(F)(F)F)c1	N#Cc1cccc(S([NH])(=O)=O)c1 + [CH2]C(F)(F)F	3.892
aminomethyl	NCc1cccc(S(=O)(=O)NCC(F)(F)F)c1	[NH]S(=O)(=O)c1cccc(CN)c1 + [CH2]C(F)(F)F	3.884
dimethylamino	CN(C)c1cccc(S(=O)(=O)NCC(F)(F)F)c1	CN(C)c1cccc(S([NH])(=O)=O)c1 + [CH2]C(F)(F)F	3.871
nitro	O=[N+]([O-])c1cccc(S(=O)(=O)NCC(F)(F)F)c1	[NH]S(=O)(=O)c1cccc([N+](=O)[O-])c1 + [CH2]C(F)(F)F	3.897
chloro	O=S(=O)(NCC(F)(F)F)c1cccc(Cl)c1	[NH]S(=O)(=O)c1cccc(Cl)c1 + [CH2]C(F)(F)F	3.883
carboxy	O=C(O)c1cccc(S(=O)(=O)NCC(F)(F)F)c1	[NH]S(=O)(=O)c1cccc(C(=O)O)c1 + [CH2]C(F)(F)F	3.883
hydroxymethyl	O=S(=O)(NCC(F)(F)F)c1cccc(CO)c1	[NH]S(=O)(=O)c1cccc(CO)c1 + [CH2]C(F)(F)F	3.876
methyl	Cc1cccc(S(=O)(=O)NCC(F)(F)F)c1	Cc1cccc(S([NH])(=O)=O)c1 + [CH2]C(F)(F)F	3.869
H	O=S(=O)(NCC(F)(F)F)c1ccccc1	[NH]S(=O)(=O)c1ccccc1 + [CH2]C(F)(F)F	3.870
mercapto	O=S(=O)(NCC(F)(F)F)c1cccc(S)c1	[NH]S(=O)(=O)c1cccc(S)c1 + [CH2]C(F)(F)F	3.980
hydroxy	O=S(=O)(NCC(F)(F)F)c1cccc(O)c1	[NH]S(=O)(=O)c1cccc(O)c1 + [CH2]C(F)(F)F	3.974

substituent	molecule	product	bond dissociation enthalpy (eV)
hydroxy	CC(C)c1cccc(O)c1	CC(C)c1c[c]cc(O)c1 + [H]	4.876
2-hydroxyethyl	CC(C)c1cccc(CCO)c1	CC(C)c1c[c]cc(CCO)c1 + [H]	4.874
H	CC(C)c1ccccc1 (isopropylbenzene)	CC(C)c1c[c]ccc1 + [H]	4.872
mercapto	CC(C)c1cccc(S)c1	CC(C)c1c[c]cc(S)c1 + [H]	4.872
carboxy	CC(C)c1cccc(C(=O)O)c1	CC(C)c1c[c]cc(C(=O)O)c1 + [H]	4.893
allyl	C=CCc1cccc(C(C)C)c1	C=CCc1c[c]cc(C(C)C)c1 + [H]	4.873
benzyl	CC(C)c1cccc(Cc2ccccc2)c1	CC(C)c1c[c]cc(Cc2ccccc2)c1 + [H]	4.867
4-chlorophenyl	CC(C)c1cccc(-c2ccc(Cl)cc2)c1	CC(C)c1c[c]cc(-c2ccc(Cl)cc2)c1 + [H]	4.879
ethynyl	C#Cc1cccc(C(C)C)c1	C#Cc1c[c]cc(C(C)C)c1 + [H]	4.886
chloro	CC(C)c1cccc(Cl)c1	CC(C)c1c[c]cc(Cl)c1 + [H]	4.886
amino	CC(C)c1cccc(N)c1	CC(C)c1c[c]cc(N)c1 + [H]	4.866
cyclopropyl	CC(C)c1cccc(C2CC2)c1	CC(C)c1c[c]cc(C2CC2)c1 + [H]	4.867